Calculated enthalpies of homolysis (isolated molecules, 298.15 K, from a machine-learned potential, ±2 kJ/mol)

**C#CC=CC(=O)OCC#N**

bond	radicals formed	enthalpy of homolysis (kJ/mol)
C-C	[C]#C + [CH]=CC(=O)OCC#N	582.7
C-H	[C]#CC=CC(=O)OCC#N + [H]	561.1
C-H	C#CC=[C]C(=O)OCC#N + [H]	480.8
C-C	C#CC=CC(=O)O[CH2] + [C]#N	475.2
C-C	[CH]=CC#C + N#CCO[C]=O	457.1
C-H	C#C[C]=CC(=O)OCC#N + [H]	429.5
C-O	C#CC=C[C]=O + N#CC[O]	418.0
C-H	C#CC=CC(=O)O[CH]C#N + [H]	377.7
C-O	C#CC=CC([O])=O + [CH2]C#N	323.2

**C#CC=CC(=O)OCC1CO1**

bond	radicals formed	enthalpy of homolysis (kJ/mol)
C-C	[C]#C + [CH]=CC(=O)OCC1CO1	583.0
C-H	[C]#CC=CC(=O)OCC1CO1 + [H]	554.4
C-H	C#CC=[C]C(=O)OCC1CO1 + [H]	478.8
C-C	[CH]=CC#C + O=[C]OCC1CO1	450.7
C-H	C#CC=CC(=O)OCC1[CH]O1 + [H]	434.7
C-H	C#CC=CC(=O)OC[C]1CO1 + [H]	430.9
C-H	C#C[C]=CC(=O)OCC1CO1 + [H]	430.2
C-O	C#CC=C[C]=O + [O]CC1CO1	419.2
C-H	C#CC=CC(=O)O[CH]C1CO1 + [H]	400.3
C-C	C#CC=CC(=O)O[CH2] + [CH]1CO1	395.0
C-O	C#CC=CC([O])=O + [CH2]C1CO1	364.0

**C#CC=CC(=O)OCCC(C)=O**

bond	radicals formed	enthalpy of homolysis (kJ/mol)
C-C	[C]#C + [CH]=CC(=O)OCCC(C)=O	584.7
C-H	[C]#CC=CC(=O)OCCC(C)=O + [H]	554.0
C-H	C#CC=[C]C(=O)OCCC(C)=O + [H]	478.1
C-C	[CH]=CC#C + CC(=O)CCO[C]=O	450.3
C-H	C#C[C]=CC(=O)OCCC(C)=O + [H]	430.8
C-O	C#CC=C[C]=O + CC(=O)CC[O]	420.1
C-H	C#CC=CC(=O)O[CH]CC(C)=O + [H]	411.4
C-H	C#CC=CC(=O)OCCC([CH2])=O + [H]	404.0
C-H	C#CC=CC(=O)OC[CH]C(C)=O + [H]	392.9
C-O	C#CC=CC([O])=O + [CH2]CC(C)=O	378.3
C-C	C#CC=CC(=O)OCC[C]=O + [CH3]	357.1
C-C	C#CC=CC(=O)OC[CH2] + C[C]=O	353.4
C-C	C#CC=CC(=O)O[CH2] + [CH2]C(C)=O	350.1

**C#CC=CC(=O)OCCC=C**

bond	radicals formed	enthalpy of homolysis (kJ/mol)
C-C	[C]#C + [CH]=CC(=O)OCCC=C	583.1
C-H	[C]#CC=CC(=O)OCCC=C + [H]	552.7
C-H	C#CC=[C]C(=O)OCCC=C + [H]	478.0
C-H	[CH]=CCCOC(=O)C=CC#C + [H]	465.5
C-H	C#CC=CC(=O)OCC[C]=C + [H]	452.5
C-C	[CH]=CC#C + C=CCCO[C]=O	449.5
C-H	C#C[C]=CC(=O)OCCC=C + [H]	428.6
C-C	C#CC=CC(=O)OC[CH2] + [CH]=C	423.7
C-O	C#CC=C[C]=O + C=CCC[O]	418.7
C-H	C#CC=CC(=O)O[CH]CC=C + [H]	410.5
C-O	C#CC=CC([O])=O + [CH2]CC=C	380.1
C-H	C#CC=CC(=O)OC[CH]C=C + [H]	362.3
C-C	C#CC=CC(=O)O[CH2] + [CH2]C=C	312.0

**C#CC=CC(=O)OCc1ccc(Cl)cc1**

bond	radicals formed	enthalpy of homolysis (kJ/mol)
C-C	[C]#C + [CH]=CC(=O)OCc1ccc(Cl)cc1	583.3
C-H	[C]#CC=CC(=O)OCc1ccc(Cl)cc1 + [H]	553.8
C-H	C#CC=CC(=O)OCc1c[c]c(Cl)cc1 + [H]	479.2
C-H	C#CC=[C]C(=O)OCc1ccc(Cl)cc1 + [H]	478.4
C-H	C#CC=CC(=O)OCc1[c]cc(Cl)cc1 + [H]	472.9
C-C	[CH]=CC#C + O=[C]OCc1ccc(Cl)cc1	449.6
C-H	C#C[C]=CC(=O)OCc1ccc(Cl)cc1 + [H]	429.7
C-C	C#CC=CC(=O)O[CH2] + Clc1cc[c]cc1	427.6
C-O	C#CC=C[C]=O + [O]Cc1ccc(Cl)cc1	418.9
C-Cl	C#CC=CC(=O)OCc1cc[c]cc1 + [Cl]	405.9
C-H	C#CC=CC(=O)O[CH]c1ccc(Cl)cc1 + [H]	359.1
C-O	C#CC=CC([O])=O + [CH2]c1ccc(Cl)cc1	323.5

**C#CCC=CC(=O)OCC(C)=O**

bond	radicals formed	enthalpy of homolysis (kJ/mol)
C-H	[C]#CCC=CC(=O)OCC(C)=O + [H]	558.6
C-H	C#CCC=[C]C(=O)OCC(C)=O + [H]	476.2
C-H	C#CC[C]=CC(=O)OCC(C)=O + [H]	465.5
C-C	[CH]=CCC#C + CC(=O)CO[C]=O	453.9
C-C	[C]#C + [CH2]C=CC(=O)OCC(C)=O	452.7
C-O	C#CCC=C[C]=O + CC(=O)C[O]	412.9
C-H	C#CCC=CC(=O)OCC([CH2])=O + [H]	407.9
C-C	C#C[CH2] + [CH]=CC(=O)OCC(C)=O	384.4
C-H	C#CCC=CC(=O)O[CH]C(C)=O + [H]	379.6
C-C	C#CCC=CC(=O)OC[C]=O + [CH3]	356.9
C-O	C#CCC=CC([O])=O + [CH2]C(C)=O	343.2
C-C	C#CCC=CC(=O)O[CH2] + C[C]=O	338.9
C-H	C#C[CH]C=CC(=O)OCC(C)=O + [H]	325.7

**C#CCC=CC(=O)OCC1CO1**

bond	radicals formed	enthalpy of homolysis (kJ/mol)
C-H	[C]#CCC=CC(=O)OCC1CO1 + [H]	558.8
C-H	C#CCC=[C]C(=O)OCC1CO1 + [H]	476.8
C-H	C#CC[C]=CC(=O)OCC1CO1 + [H]	465.1
C-C	[C]#C + [CH2]C=CC(=O)OCC1CO1	452.8
C-C	[CH]=CCC#C + O=[C]OCC1CO1	449.5
C-H	C#CCC=CC(=O)OC[C]1CO1 + [H]	436.9
C-H	C#CCC=CC(=O)OCC1[CH]O1 + [H]	432.9
C-O	C#CCC=C[C]=O + [O]CC1CO1	418.3
C-H	C#CCC=CC(=O)O[CH]C1CO1 + [H]	404.5
C-C	C#CCC=CC(=O)O[CH2] + [CH]1CO1	394.7
C-C	C#C[CH2] + [CH]=CC(=O)OCC1CO1	384.1
C-O	C#CCC=CC([O])=O + [CH2]C1CO1	360.5
C-H	C#C[CH]C=CC(=O)OCC1CO1 + [H]	325.5

**C#CCCOC(=O)C=CBr**

bond	radicals formed	enthalpy of homolysis (kJ/mol)
C-H	[C]#CCCOC(=O)C=CBr + [H]	558.4
C-C	[C]#C + [CH2]COC(=O)C=CBr	525.3
C-H	C#CCCOC(=O)[C]=CBr + [H]	473.3
C-H	C#CCCOC(=O)C=[C]Br + [H]	458.1
C-C	C#CCCO[C]=O + [CH]=CBr	434.7
C-O	C#CCC[O] + O=[C]C=CBr	416.6
C-H	C#CC[CH]OC(=O)C=CBr + [H]	415.3
C-O	C#CC[CH2] + [O]C(=O)C=CBr	381.9
C-H	C#C[CH]COC(=O)C=CBr + [H]	378.7
C-Br	[CH]=CC(=O)OCCC#C + [Br]	338.7
C-C	C#C[CH2] + [CH2]OC(=O)C=CBr	326.9